Conformers, calculated (gas phase, atoms numbered as in the SMILES, hydrogens last, machine-learned potential, ±0.4 kJ/mol)

CC(C)[C@H](C(C)(C)C)C(C)(C)[C@H]1CS[C@H]2CN[C@H](S(N)(=O)=O)C[C@@H]12

conformer: shape | energy above the lowest (kJ/mol)
1: C1-C2-C4-C5 -87°; C2-C4-C5-C6 43°; C2-C4-C9-C10 -70°; C4-C9-C12-C13 152°; N17-C18-S19-N20 -76°; S14 on C15 axial; S19 on C18 axial; C12 on C24 equatorial | 0.00
2: C1-C2-C4-C5 46°; C2-C4-C5-C6 40°; C2-C4-C9-C10 -65°; C4-C9-C12-C13 74°; N17-C18-S19-N20 61° | 1.36
3: C1-C2-C4-C5 -133°; C2-C4-C5-C6 -172°; C2-C4-C9-C10 73°; C4-C9-C12-C13 168°; N17-C18-S19-N20 59° | 3.78
4: C1-C2-C4-C5 45°; C2-C4-C5-C6 44°; C2-C4-C9-C10 172°; C4-C9-C12-C13 -177°; N17-C18-S19-N20 -51° | 8.64
5: C1-C2-C4-C5 -87°; C2-C4-C5-C6 154°; C2-C4-C9-C10 -64°; C4-C9-C12-C13 73°; N17-C18-S19-N20 -51° | 20.50

COC(=O)CC(=O)[C@H]1C[C@@H](C(=O)c2cc(C)ccc2C)C[C@H]2N[C@H]21

1: C1-O2-C3-O4 4°; O2-C3-C5-C6 89°; C3-C5-C6-O7 -12°; C5-C6-C8-C9 41°; C9-C10-C11-O12 6° | 0.00
2: C1-O2-C3-O4 4°; O2-C3-C5-C6 85°; C3-C5-C6-O7 -3°; C5-C6-C8-C9 14°; C9-C10-C11-O12 87° | 4.48
3: C1-O2-C3-O4 -3°; O2-C3-C5-C6 -168°; C3-C5-C6-O7 -109°; C5-C6-C8-C9 -121°; C9-C10-C11-O12 55° | 4.52
4: C1-O2-C3-O4 -1°; O2-C3-C5-C6 -170°; C3-C5-C6-O7 109°; C5-C6-C8-C9 148°; C9-C10-C11-O12 9° | 6.31
5: C1-O2-C3-O4 0°; O2-C3-C5-C6 -168°; C3-C5-C6-O7 121°; C5-C6-C8-C9 -161°; C9-C10-C11-O12 15° | 12.46

C=C(C)CNC(=O)CCN

1: C1-C2-C4-N5 -120°; C2-C4-N5-C6 -102°; C4-N5-C6-O7 -3°; N5-C6-C8-C9 163°; C6-C8-C9-N10 -62° | 0.00
2: C1-C2-C4-N5 5°; C2-C4-N5-C6 -101°; C4-N5-C6-O7 -5°; N5-C6-C8-C9 167°; C6-C8-C9-N10 -64° | 1.90
3: C1-C2-C4-N5 -120°; C2-C4-N5-C6 -97°; C4-N5-C6-O7 -5°; N5-C6-C8-C9 174°; C6-C8-C9-N10 -64° | 3.44
4: C1-C2-C4-N5 120°; C2-C4-N5-C6 101°; C4-N5-C6-O7 4°; N5-C6-C8-C9 -160°; C6-C8-C9-N10 -68°; hydrogen bond N10-H···O7 2.27 Å | 4.46
5: C1-C2-C4-N5 1°; C2-C4-N5-C6 -81°; C4-N5-C6-O7 168°; N5-C6-C8-C9 -177°; C6-C8-C9-N10 67° | 7.26